Conformers of O=S(=O)(N[C@@H]1CC[C@@H]2NCC[C@H]21)c1ncno1, computed (isolated molecules, atoms numbered as in the SMILES, hydrogens last, from a machine-learned potential, ±0.4 kJ/mol)

conformer	shape	relative energy (kJ/mol)
1	O1-S2-N4-C5 34°; S2-N4-C5-C6 -173°; O1-S2-C13-N14 -150°	0.0
2	O1-S2-N4-C5 43°; S2-N4-C5-C6 -85°; O1-S2-C13-N14 -132°	3.2
3	O1-S2-N4-C5 -173°; S2-N4-C5-C6 -94°; O1-S2-C13-N14 -80°	3.6
4	O1-S2-N4-C5 172°; S2-N4-C5-C6 -113°; O1-S2-C13-N14 88°	4.5